Electron affinities of radicals, computed (gas phase, 298.15 K, ±1.9 kJ/mol)

radical,anion,electron affinity (kJ/mol)
[O]C=CO,[O-]C=CO,137.8
[NH]C(O)CC1CCC1,[NH-]C(O)CC1CCC1,142.0
COC[CH]C(=O)OC,COC[CH-]C(=O)OC,187.6
NC([O])CC1CCC1,NC([O-])CC1CCC1,212.8
O=CN(C[S])CCCO,O=CN(C[S-])CCCO,275.6
ClC1=C[N]C=N1,Clc1c[n-]cn1,279.1